## Computed bond dissociation enthalpies (gas phase, 298.15 K, ±0.5 kcal/mol)

### c1cc2c(nn1)NCC2

bond: radicals formed | bond dissociation enthalpy (kcal/mol)
C-H: [c]1cc2c(nn1)NCC2 + [H] (hydrogen atom) | 108.6
C-H: [c]1cnnc2c1CCN2 + [H] (hydrogen atom) | 111.2
N-H: c1cc2c(nn1)[N]CC2 + [H] (hydrogen atom) | 92.1
C-H: [CH]1Cc2ccnnc2N1 + [H] (hydrogen atom) | 90.9
C-H: [CH]1CNc2nnccc21 + [H] (hydrogen atom) | 84.0

### c1cc2c(nn1)NCO2

C-H: [c]1cc2c(nn1)NCO2 + [H] (hydrogen atom) | 108.3
C-H: [c]1cnnc2c1OCN2 + [H] (hydrogen atom) | 114.1
N-H: c1cc2c(nn1)[N]CO2 + [H] (hydrogen atom) | 83.7
C-H: [CH]1Nc2nnccc2O1 + [H] (hydrogen atom) | 89.5